Computed positions (Å), a relaxed molecule. Atoms in no particular order

C1: at (-0.606, 0.721, -1.659)
C2: at (0.086, 0.387, 3.143)
C3: at (0.534, -0.899, 0.310)
H4: at (-1.031, 1.330, -2.442)
C5: at (-0.444, 0.035, 0.650)
O6: at (0.302, 0.404, -4.187)
H7: at (1.149, 0.432, 2.952)
H8: at (1.699, -1.745, -1.300)
H9: at (-1.784, 1.550, -0.076)
H10: at (0.951, -1.534, 1.078)
C11: at (-0.877, 0.202, 2.057)
C12: at (0.372, -0.211, -1.967)
Cl13: at (-0.358, 1.295, 4.570)
N14: at (0.810, -0.341, -3.362)
C15: at (-1.015, 0.835, -0.338)
H16: at (-1.868, 0.609, 2.218)
O17: at (-0.526, -0.856, 2.974)
C18: at (0.949, -1.028, -1.007)
O19: at (1.657, -1.186, -3.612)

Bonds of each atom but hydrogen, with their lengths:
C1: H4 1.079, C12 1.386, C15 1.388
C2: H7 1.081, C11 1.463, Cl13 1.749, O17 1.396
C3: C5 1.394, H10 1.080, C18 1.387
C5: C3 1.394, C11 1.482, C15 1.394
O6: N14 1.222
C11: C2 1.463, C5 1.482, H16 1.083, O17 1.443
C12: C1 1.386, N14 1.468, C18 1.386
Cl13: C2 1.749
N14: O6 1.222, C12 1.468, O19 1.222
C15: C1 1.388, C5 1.394, H9 1.082
O17: C2 1.396, C11 1.443
C18: C3 1.387, H8 1.078, C12 1.386
O19: N14 1.222

Double bond: N14=O19
Aromatic bonds: C1:C12, C1:C15, C3:C5, C3:C18, C5:C15, C12:C18

SMILES: O=[N+]([O-])c1ccc([C@H]2O[C@@H]2Cl)cc1

Atoms in the order of the SMILES: O19, N14, O6, C12, C1, C15, C5, C11, O17, C2, Cl13, C3, C18